**Geometry of C[S@](=O)CC#N, C3H5NOS (computed, isolated molecules, Å, at the energy minimum)**

Rotational constants (GHz): 6.562, 1.892, 1.611

11
C3H5NOS
H -0.77 0.96 1.85
C 0.86 -0.67 -0.98
H 1.86 -0.80 -1.40
C -0.72 0.41 0.92
N -2.15 1.50 -0.96
O 1.72 -0.38 1.49
C -1.55 1.02 -0.10
H 0.21 -0.20 -1.72
S 1.06 0.41 0.44
H 0.47 -1.62 -0.64
H -1.00 -0.63 1.10